# Tautomeric equilibria (computed, isolated molecules, 298.15 K, ±0.6 kcal/mol)

tautomer A: tautomer B, ΔH (A to B) (kcal/mol), ΔG (A to B) (kcal/mol)
CC(C)(C)CNc1cccc(S)c1: CC(C)(C)CN=C1C=CCC(=S)C1, 25.3, 25.6
CC(C)(C)CNc1cccc(S)c1: CC(C)(C)CNC1=CC=CC(=S)C1, 19.4, 19.4
CC(C)(C)CNc1cccc(S)c1: CC(C)(C)CN=C1C=CCC(S)=C1, 20.4, 20.6
CC(C)(C)CNc1cccc(S)c1: CC(C)(C)CN=C1C=C(S)C=CC1, 21.7, 21.8